## Calculated conformers (gas phase, atoms numbered as in the SMILES, hydrogens last, ±0.1 kcal/mol)

### CO[C@@H]1CC[C@H]2CCC[C@]2(S(=O)(=O)c2cccc3ncsc23)C1

conformer: shape | energy above the lowest (kcal/mol)
1: C1-O2-C3-C4 -74°; C9-C10-S11-O12 44°; C10-S11-C14-C15 -86°; O2 on C3 equatorial; C7 on C6 equatorial; C9 on C10 equatorial; S11 on C10 axial | 0.00
2: C1-O2-C3-C4 -76°; C9-C10-S11-O12 180°; C10-S11-C14-C15 90°; O2 on C3 equatorial; C7 on C6 equatorial; C9 on C10 equatorial; S11 on C10 axial | 0.19
3: C1-O2-C3-C4 -159°; C9-C10-S11-O12 -70°; C10-S11-C14-C15 -85°; O2 on C3 equatorial; C7 on C6 equatorial; C9 on C10 equatorial; S11 on C10 axial | 1.51
4: C1-O2-C3-C4 -159°; C9-C10-S11-O12 152°; C10-S11-C14-C15 94°; O2 on C3 equatorial; C7 on C6 equatorial; C9 on C10 equatorial; S11 on C10 axial | 1.73
5: C1-O2-C3-C4 -75°; C9-C10-S11-O12 -73°; C10-S11-C14-C15 93°; O2 on C3 equatorial; C7 on C6 equatorial; C9 on C10 equatorial; S11 on C10 axial | 2.02

### C[Si](C)(CF)[C@@H]1CC[C@@H](CCC2CC2)[C@H](OC(F)(F)F)C1

1: C1-Si2-C4-F5 66°; C1-Si2-C6-C7 -174°; C8-C9-C10-C11 -62°; C9-C10-C11-C12 -174°; C10-C11-C12-C13 -153°; Si2 on C6 equatorial; C10 on C9 equatorial; O16 on C15 equatorial | 0.00
2: C1-Si2-C4-F5 -53°; C1-Si2-C6-C7 55°; C8-C9-C10-C11 -61°; C9-C10-C11-C12 -59°; C10-C11-C12-C13 -146°; Si2 on C6 equatorial; C10 on C9 equatorial; O16 on C15 equatorial | 0.35
3: C1-Si2-C4-F5 175°; C1-Si2-C6-C7 -69°; C8-C9-C10-C11 59°; C9-C10-C11-C12 178°; C10-C11-C12-C13 -152°; Si2 on C6 equatorial; C10 on C9 equatorial; O16 on C15 equatorial | 0.35
4: C1-Si2-C4-F5 62°; C1-Si2-C6-C7 -175°; C8-C9-C10-C11 59°; C9-C10-C11-C12 178°; C10-C11-C12-C13 -152°; Si2 on C6 equatorial; C10 on C9 equatorial; O16 on C15 equatorial | 0.74
5: C1-Si2-C4-F5 174°; C1-Si2-C6-C7 60°; C8-C9-C10-C11 -151°; C9-C10-C11-C12 179°; C10-C11-C12-C13 83°; Si2 on C6 equatorial; C10 on C9 equatorial; O16 on C15 equatorial | 0.88

### C[Si](C)(CF)[C@@H]1CC[C@H](CCC2CC2)[C@@H](OC(F)(F)F)C1

1: C1-Si2-C4-F5 -64°; C1-Si2-C6-C7 173°; C8-C9-C10-C11 180°; C9-C10-C11-C12 -53°; C10-C11-C12-C13 -77°; Si2 on C6 equatorial; C10 on C9 axial; O16 on C15 axial | 0.00
2: C1-Si2-C4-F5 -61°; C1-Si2-C6-C7 -55°; C8-C9-C10-C11 174°; C9-C10-C11-C12 -175°; C10-C11-C12-C13 -84°; Si2 on C6 equatorial; C10 on C9 axial; O16 on C15 axial | 0.82
3: C1-Si2-C4-F5 -51°; C1-Si2-C6-C7 63°; C8-C9-C10-C11 67°; C9-C10-C11-C12 62°; C10-C11-C12-C13 -92°; Si2 on C6 equatorial; C10 on C9 axial; O16 on C15 axial | 1.63
4: C1-Si2-C4-F5 -175°; C1-Si2-C6-C7 62°; C8-C9-C10-C11 180°; C9-C10-C11-C12 -54°; C10-C11-C12-C13 -78°; Si2 on C6 equatorial; C10 on C9 axial; O16 on C15 axial | 1.69
5: C1-Si2-C4-F5 -64°; C1-Si2-C6-C7 -62°; C8-C9-C10-C11 155°; C9-C10-C11-C12 68°; C10-C11-C12-C13 -98°; Si2 on C6 equatorial; C10 on C9 axial; O16 on C15 axial | 1.97

### C[Si](C)(CF)[C@@H]1CC[C@H](CCC2CC2)[C@H](OC(F)(F)F)C1

1: C1-Si2-C4-F5 175°; C1-Si2-C6-C7 65°; C8-C9-C10-C11 62°; C9-C10-C11-C12 175°; C10-C11-C12-C13 153°; Si2 on C6 equatorial; C10 on C9 axial; O16 on C15 equatorial | 0.00
2: C1-Si2-C4-F5 -56°; C1-Si2-C6-C7 -169°; C8-C9-C10-C11 68°; C9-C10-C11-C12 62°; C10-C11-C12-C13 -164°; Si2 on C6 equatorial; C10 on C9 axial; O16 on C15 equatorial | 0.65
3: C1-Si2-C4-F5 67°; C1-Si2-C6-C7 -43°; C8-C9-C10-C11 172°; C9-C10-C11-C12 -53°; C10-C11-C12-C13 -77°; Si2 on C6 equatorial; C10 on C9 axial; O16 on C15 equatorial | 1.20
4: C1-Si2-C4-F5 -59°; C1-Si2-C6-C7 -175°; C8-C9-C10-C11 153°; C9-C10-C11-C12 -61°; C10-C11-C12-C13 165°; Si2 on C6 equatorial; C10 on C9 axial; O16 on C15 equatorial | 1.67
5: C1-Si2-C4-F5 55°; C1-Si2-C6-C7 70°; C8-C9-C10-C11 67°; C9-C10-C11-C12 61°; C10-C11-C12-C13 -93°; Si2 on C6 equatorial; C10 on C9 axial; O16 on C15 equatorial | 1.76

### O=C(CCl)CC(=O)C(=O)O

1: O1-C2-C3-Cl4 137°; O1-C2-C5-C6 39°; C2-C5-C6-O7 -122°; C5-C6-C8-O9 2°; C6-C8-O10-H15 0°; hydrogen bond O10-H···O7 2.06 Å | 0.00
2: O1-C2-C3-Cl4 152°; O1-C2-C5-C6 129°; C2-C5-C6-O7 -25°; C5-C6-C8-O9 -1°; C6-C8-O10-H15 0°; hydrogen bond O10-H···O7 2.04 Å | 0.99
3: O1-C2-C3-Cl4 170°; O1-C2-C5-C6 136°; C2-C5-C6-O7 152°; C5-C6-C8-O9 1°; C6-C8-O10-H15 0°; hydrogen bond O10-H···O7 2.04 Å | 1.06
4: O1-C2-C3-Cl4 151°; O1-C2-C5-C6 125°; C2-C5-C6-O7 -17°; C5-C6-C8-O9 0°; C6-C8-O10-H15 -180° | 3.01

### CN(C)[C@@H]1CCC[C@@H](S(C)(=O)=O)N1

1: C1-N2-C4-C5 179°; C7-C8-S9-C10 59°; N2 on C4 axial; S9 on C8 equatorial | 0.00
2: C1-N2-C4-C5 -78°; C7-C8-S9-C10 -73°; N2 on C4 equatorial; S9 on C8 axial | 1.57
3: C1-N2-C4-C5 64°; C7-C8-S9-C10 -76°; N2 on C4 equatorial; S9 on C8 axial | 1.84
4: C1-N2-C4-C5 180°; C7-C8-S9-C10 -76°; N2 on C4 axial; S9 on C8 equatorial | 2.61
5: C1-N2-C4-C5 66°; C7-C8-S9-C10 -173°; N2 on C4 equatorial; S9 on C8 axial | 2.86